Enthalpies of homolysis, computed (isolated molecules, 298.15 K, some bonds left out, machine-learned potential, ±1.9 kJ/mol):

CCc1nccc(S)n1:

bond: radicals formed, enthalpy of homolysis (kJ/mol)
- C-C: [CH3] + [CH2]c1nccc(S)n1, 336.9
- C-S: CCc1n[c]ccn1 + [SH], 355.3
- C-H: C[CH]c1nccc(S)n1 + [H], 370.4
- S-H: CCc1nccc([S])n1 + [H], 372.9
- C-C: [CH2]C + Sc1ccn[c]n1, 426.1
- C-H: [CH2]Cc1nccc(S)n1 + [H], 427.2
- C-H: CCc1n[c]cc(S)n1 + [H], 446.7
- C-H: CCc1nc[c]c(S)n1 + [H], 481.0

C=CC(C)=NC:

- C-N: C=CC(C)=[N] + [CH3], 303.9
- C-H: [CH2]N=C(C)C=C + [H], 342.1
- C-C: C=C[C]=NC + [CH3], 360.0
- C-H: [CH2]C(C=C)=NC + [H], 387.4
- C-C: [CH]=C + C[C]=NC, 414.5
- C-H: C=[C]C(C)=NC + [H], 431.5
- C-H: [CH]=CC(C)=NC + [H], 465.3

Cc1ccncc1CN:

- C-N: [CH2]c1cnccc1C + [NH2], 306.5
- C-H: Cc1ccncc1[CH]N + [H], 337.4
- C-H: [CH2]c1ccncc1CN + [H], 381.1
- C-C: Cc1[c]cncc1 + [CH2]N, 401.4
- N-H: Cc1ccncc1C[NH] + [H], 421.4
- C-C: [CH3] + NCc1[c]ccnc1, 433.1
- C-H: Cc1ccn[c]c1CN + [H], 447.6
- C-H: Cc1c[c]ncc1CN + [H], 448.8
- C-H: Cc1[c]cncc1CN + [H], 472.5

CC(=O)SCO:

- C-S: CC(=O)[S] + [CH2]O, 319.4
- C-S: C[C]=O + OC[S], 319.9
- C-C: [CH3] + O=[C]SCO, 357.9
- C-O: [CH2]SC(C)=O + [OH], 377.5
- C-H: CC(=O)S[CH]O + [H], 386.9
- C-H: [CH2]C(=O)SCO + [H], 405.5
- O-H: CC(=O)SC[O] + [H], 452.4

ON=Cc1cnnnc1:

- N-O: [OH] + [N]=Cc1cnnnc1, 270.5
- O-H: [O]N=Cc1cnnnc1 + [H], 350.5
- C-H: ON=Cc1[c]nnnc1 + [H], 448.6
- C-C: [CH]=NO + [c]1cnnnc1, 458.4

NCOCN:

- C-O: [CH2]N + NC[O], 346.4
- C-N: [NH2] + [CH2]OCN, 363.9
- C-H: N[CH]OCN + [H], 397.6
- N-H: [NH]COCN + [H], 424.9